Isomers of C6H9FO2, calculated (isolated molecules, 298.15 K, from a machine-learned potential, ±0.8 kJ/mol):

isomer: ΔH relative to the lowest isomer listed (kJ/mol)
C=C[C@H](F)O/C=C/CO: 0
C=C[C@H](F)O/C=C\CO: 2